Reaction energies, calculated (isolated molecules, 298.15 K, machine-learned potential, ±0.8 kcal/mol)

| reaction | type | reaction enthalpy (kcal/mol) |
| --- | --- | --- |
| O=C(O)C1CC(C2CC2)C(=O)O1 + CO (methanol) -> COC(=O)C1CC(C2CC2)C(=O)O1 + O (water) | esterification with methanol | -5.4 |
| OCCC=CC1CO1 -> C=CC=CC1CO1 + O (water) | loss of water | 4.7 |
| CN(C)c1cc(CN)cc(C=O)n1 + NO (hydroxylamine) -> CN(C)c1cc(CN)cc(C=NO)n1 + O (water) | oxime formation | -13.1 |